**Bond dissociation enthalpy by substituent, calculated (gas phase, 298.15 K, machine-learned potential, ±0.6 kcal/mol)**

| substituent | molecule | product | bond dissociation enthalpy (kcal/mol) |
| --- | --- | --- | --- |
| isopropenyl | C=C(C)c1ccc([Si](C)(C)C)cc1 | C=C(C)c1[c]cc([Si](C)(C)C)cc1 + [H] | 111.2 |
| phenyl | C[Si](C)(C)c1ccc(-c2ccccc2)cc1 | C[Si](C)(C)c1c[c]c(-c2ccccc2)cc1 + [H] | 112.1 |
| H | C[Si](C)(C)c1ccccc1 | C[Si](C)(C)c1c[c]ccc1 + [H] | 112.1 |
| hydroxy | C[Si](C)(C)c1ccc(O)cc1 | C[Si](C)(C)c1c[c]c(O)cc1 + [H] | 112.7 |
| trifluoromethyl | C[Si](C)(C)c1ccc(C(F)(F)F)cc1 | C[Si](C)(C)c1c[c]c(C(F)(F)F)cc1 + [H] | 113.6 |

| substituent | molecule | product | bond dissociation enthalpy (kcal/mol) |
| --- | --- | --- | --- |
| dimethylamino | CN(C)C(N)Cc1ccncc1 | CN(C)[CH]Cc1ccncc1 + [NH2] | 80.7 |
| acetamido | CC(=O)NC(N)Cc1ccncc1 | CC(=O)N[CH]Cc1ccncc1 + [NH2] | 84.1 |
| hydroxy | NC(O)Cc1ccncc1 | [NH2] + O[CH]Cc1ccncc1 | 89.6 |
| trifluoromethoxy | NC(Cc1ccncc1)OC(F)(F)F | [NH2] + FC(F)(F)O[CH]Cc1ccncc1 | 93.1 |
| fluoro | NC(F)Cc1ccncc1 | [NH2] + F[CH]Cc1ccncc1 | 96.8 |

| substituent | molecule | product | bond dissociation enthalpy (kcal/mol) |
| --- | --- | --- | --- |
| phenyl | COc1cccc(NCc2ccccc2)c1 | COc1[c]c(NCc2ccccc2)ccc1 + [H] | 111.8 |
| acetoxy | COc1cccc(NCOC(C)=O)c1 | COc1[c]c(NCOC(C)=O)ccc1 + [H] | 112.8 |
| cyclopropyl | COc1cccc(NCC2CC2)c1 | COc1[c]c(NCC2CC2)ccc1 + [H] | 112.9 |
| methoxy | COCNc1cccc(OC)c1 | COCNc1[c]c(OC)ccc1 + [H] | 113.1 |
| mercapto | COc1cccc(NCS)c1 | COc1[c]c(NCS)ccc1 + [H] | 113.5 |